Isomers (computed, isolated molecules, 298.15 K):

C2H7B (±0.7 kJ/mol)

isomer: ΔH relative to the lowest isomer listed (kJ/mol)
CBC: 0
BCC: 61

C9H13ClO (±2 kJ/mol)

CC(C)(C)c1ccc(CCl)o1: 0
O=C1CC[C@H](C2CC2)C[C@H]1Cl: 36
C=C/C=C(\CCl)C(=O)C(C)C: 62